# Conformers, calculated (gas phase, atoms numbered as in the SMILES, hydrogens last, ±0.1 kcal/mol)

## CC(=O)N/C=C/[C@H](O)C#N

conformer: shape, ΔE (kcal/mol)
- 1: C1-C2-N4-C5 178°; C2-N4-C5-C6 3°; C5-C6-C7-O8 121°; C6-C7-O8-H18 -49°, 0.00
- 2: C1-C2-N4-C5 179°; C2-N4-C5-C6 180°; C5-C6-C7-O8 -118°; C6-C7-O8-H18 -174°, 0.20
- 3: C1-C2-N4-C5 179°; C2-N4-C5-C6 -179°; C5-C6-C7-O8 -116°; C6-C7-O8-H18 51°, 0.33
- 4: C1-C2-N4-C5 -177°; C2-N4-C5-C6 179°; C5-C6-C7-O8 -109°; C6-C7-O8-H18 -60°, 0.56
- 5: C1-C2-N4-C5 178°; C2-N4-C5-C6 2°; C5-C6-C7-O8 5°; C6-C7-O8-H18 -177°, 1.82

## CC(=O)N/C=C\[C@H](O)C#N

- 1: C1-C2-N4-C5 179°; C2-N4-C5-C6 -48°; C5-C6-C7-O8 95°; C6-C7-O8-H18 -61°; hydrogen bond O8-H···O3 1.83 Å, 0.00
- 2: C1-C2-N4-C5 -175°; C2-N4-C5-C6 -176°; C5-C6-C7-O8 -48°; C6-C7-O8-H18 -57°; hydrogen bond N4-H···O8 2.18 Å, 0.16
- 3: C1-C2-N4-C5 177°; C2-N4-C5-C6 180°; C5-C6-C7-O8 26°; C6-C7-O8-H18 -178°; hydrogen bond N4-H···O8 2.06 Å, 0.89
- 4: C1-C2-N4-C5 179°; C2-N4-C5-C6 176°; C5-C6-C7-O8 49°; C6-C7-O8-H18 51°; hydrogen bond N4-H···O8 2.26 Å, 0.95
- 5: C1-C2-N4-C5 -176°; C2-N4-C5-C6 180°; C5-C6-C7-O8 101°; C6-C7-O8-H18 168°, 1.71

## CC(=O)N/C=C/[C@H](O)CC(=O)O

- 1: C1-C2-N4-C5 176°; C2-N4-C5-C6 179°; C5-C6-C7-O8 -124°; C6-C7-O8-H20 179°; C6-C7-C9-C10 180°; hydrogen bond O8-H···O11 2.07 Å, 0.00
- 2: C1-C2-N4-C5 -179°; C2-N4-C5-C6 177°; C5-C6-C7-O8 -125°; C6-C7-O8-H20 180°; C6-C7-C9-C10 180°; hydrogen bond O8-H···O11 2.06 Å, 0.01
- 3: C1-C2-N4-C5 -177°; C2-N4-C5-C6 -3°; C5-C6-C7-O8 0°; C6-C7-O8-H20 177°; C6-C7-C9-C10 -177°; hydrogen bond O8-H···O11 2.07 Å, 0.43
- 4: C1-C2-N4-C5 1°; C2-N4-C5-C6 -180°; C5-C6-C7-O8 1°; C6-C7-O8-H20 177°; C6-C7-C9-C10 -178°; hydrogen bond O8-H···O11 2.06 Å, 0.48
- 5: C1-C2-N4-C5 178°; C2-N4-C5-C6 179°; C5-C6-C7-O8 -118°; C6-C7-O8-H20 -65°; C6-C7-C9-C10 64°; hydrogen bond O8-H···O11 2.11 Å, 0.49

## CC(=O)N/C=C/[C@H](O)Cc1ccccc1

- 1: C1-C2-N4-C5 178°; C2-N4-C5-C6 -178°; C5-C6-C7-O8 -120°; C6-C7-O8-H23 51°; C6-C7-C9-C10 -64°, 0.00
- 2: C1-C2-N4-C5 -177°; C2-N4-C5-C6 -179°; C5-C6-C7-O8 -117°; C6-C7-O8-H23 48°; C6-C7-C9-C10 51°, 0.02
- 3: C1-C2-N4-C5 -178°; C2-N4-C5-C6 -179°; C5-C6-C7-O8 -117°; C6-C7-O8-H23 57°; C6-C7-C9-C10 -173°, 0.57
- 4: C1-C2-N4-C5 -179°; C2-N4-C5-C6 -179°; C5-C6-C7-O8 -4°; C6-C7-O8-H23 -68°; C6-C7-C9-C10 68°, 0.76
- 5: C1-C2-N4-C5 179°; C2-N4-C5-C6 -1°; C5-C6-C7-O8 3°; C6-C7-O8-H23 -176°; C6-C7-C9-C10 -179°, 0.97

## CC(=O)N/C=C\[C@H](O)Cc1ccccc1

- 1: C1-C2-N4-C5 -179°; C2-N4-C5-C6 -180°; C5-C6-C7-O8 3°; C6-C7-O8-H23 -174°; C6-C7-C9-C10 -179°; hydrogen bond N4-H···O8 1.98 Å, 0.00
- 2: C1-C2-N4-C5 172°; C2-N4-C5-C6 177°; C5-C6-C7-O8 -147°; C6-C7-O8-H23 50°; C6-C7-C9-C10 -68°, 0.26
- 3: C1-C2-N4-C5 176°; C2-N4-C5-C6 177°; C5-C6-C7-O8 38°; C6-C7-O8-H23 60°; C6-C7-C9-C10 -62°; hydrogen bond N4-H···O8 2.09 Å, 1.13
- 4: C1-C2-N4-C5 174°; C2-N4-C5-C6 179°; C5-C6-C7-O8 -148°; C6-C7-O8-H23 180°; C6-C7-C9-C10 -68°, 1.60
- 5: C1-C2-N4-C5 180°; C2-N4-C5-C6 180°; C5-C6-C7-O8 6°; C6-C7-O8-H23 -177°; C6-C7-C9-C10 -64°; hydrogen bond N4-H···O8 1.98 Å, 1.91

## CC(=O)N/C=C\[C@H](O)NC(C)=O

- 1: C1-C2-N4-C5 180°; C2-N4-C5-C6 179°; C5-C6-C7-O8 11°; C6-C7-O8-H20 177°; C6-C7-N9-C10 -178°; hydrogen bond N4-H···O8 1.97 Å; hydrogen bond O8-H···O12 2.08 Å, 0.00
- 2: C1-C2-N4-C5 -179°; C2-N4-C5-C6 180°; C5-C6-C7-O8 5°; C6-C7-O8-H20 176°; C6-C7-N9-C10 -179°; hydrogen bond N4-H···O8 1.97 Å; hydrogen bond O8-H···O12 2.09 Å, 0.19
- 3: C1-C2-N4-C5 179°; C2-N4-C5-C6 177°; C5-C6-C7-O8 -160°; C6-C7-O8-H20 169°; C6-C7-N9-C10 -100°; hydrogen bond N4-H···O12 1.91 Å, 0.94
- 4: C1-C2-N4-C5 171°; C2-N4-C5-C6 173°; C5-C6-C7-O8 -148°; C6-C7-O8-H20 40°; C6-C7-N9-C10 -92°; hydrogen bond N4-H···O12 1.89 Å, 1.36